Relaxed molecules: calculated positions (nm); atoms in the order of the SMILES, hydrogens last

C#CC/C(O)=C\C(=O)CC(=O)OC

Angles: C1–C2–C3 176°, C2–C3–C4 112°, C3–C4–O5 117°, C3–C4–C6 124°, O5–C4–C6 118°, C4–C6–C7 123°, C6–C7–O8 124°, C6–C7–C9 115°, O8–C7–C9 121°, C7–C9–C10 111°, C9–C10–O11 125°, C9–C10–O12 111°, O11–C10–O12 124°, C10–O12–C13 114°

atom x y z
C1 0.1667 -0.4873 -0.0722
C2 0.1374 -0.3736 -0.0445
C3 0.0934 -0.2375 -0.0154
C4 -0.0468 -0.2109 -0.0661
O5 -0.1104 -0.3116 -0.1278
C6 -0.1111 -0.0933 -0.0526
C7 -0.0528 0.0231 0.0129
O8 0.0597 0.0265 0.0601
C9 -0.1441 0.1448 0.0200
C10 -0.0743 0.2592 0.0878
O11 -0.0838 0.2862 0.2046
O12 0.0019 0.3271 0.0010
C13 0.0805 0.4311 0.0604
H14 0.1961 -0.5868 -0.0949
H15 0.1615 -0.1647 -0.0594
H16 0.0967 -0.2180 0.0917
H17 -0.0521 -0.3889 -0.1300
H18 -0.2113 -0.0856 -0.0924
H19 -0.1739 0.1723 -0.0812
H20 -0.2332 0.1188 0.0768
H21 0.0161 0.5044 0.1084
H22 0.1481 0.3888 0.1342
H23 0.1358 0.4759 -0.0212

CN(CCO)C(=O)CCO

Angles: C1–N2–C3 117°, C1–N2–C6 125°, C3–N2–C6 118°, N2–C3–C4 113°, C3–C4–O5 113°, N2–C6–O7 121°, N2–C6–C8 119°, O7–C6–C8 120°, C6–C8–C9 111°, C8–C9–O10 112°

atom x y z
C1 -0.0467 -0.1752 -0.0978
N2 0.0049 -0.0859 0.0037
C3 0.0197 -0.1412 0.1377
C4 -0.1056 -0.1271 0.2222
O5 -0.1474 0.0070 0.2360
C6 0.0324 0.0450 -0.0151
O7 0.0651 0.1172 0.0797
C8 0.0243 0.1016 -0.1554
C9 0.0657 0.2478 -0.1573
O10 0.1993 0.2656 -0.1155
H11 0.0216 -0.2589 -0.1126
H12 -0.0589 -0.1235 -0.1922
H13 -0.1438 -0.2146 -0.0676
H14 0.1026 -0.0898 0.1860
H15 0.0454 -0.2468 0.1277
H16 -0.0853 -0.1716 0.3202
H17 -0.1883 -0.1828 0.1774
H18 -0.0729 0.0642 0.2137
H19 0.0893 0.0442 -0.2217
H20 -0.0779 0.0919 -0.1928
H21 -0.0027 0.3060 -0.0951
H22 0.0594 0.2856 -0.2592
H23 0.1999 0.2409 -0.0223

C[Si](C)(C)[C@H]1C=C(O)C1

Angles: C1–Si2–C3 110°, C1–Si2–C4 109°, C1–Si2–C5 110°, C3–Si2–C4 110°, C3–Si2–C5 109°, C4–Si2–C5 109°, Si2–C5–C6 117°, Si2–C5–C9 116°, C6–C5–C9 86°, C5–C6–C7 93°, C6–C7–O8 137°, C6–C7–C9 96°, O8–C7–C9 126°, C5–C9–C7 85°

atom x y z
C1 0.0064 -0.1085 0.1622
Si2 0.0620 0.0401 0.0634
C3 0.0157 0.1973 0.1535
C4 0.2474 0.0334 0.0396
C5 -0.0214 0.0385 -0.1044
C6 -0.0178 -0.0931 -0.1819
C7 -0.1511 -0.1070 -0.1764
O8 -0.2431 -0.1977 -0.2158
C9 -0.1781 0.0205 -0.1029
H10 -0.1016 -0.1090 0.1772
H11 0.0534 -0.1084 0.2608
H12 0.0335 -0.2015 0.1122
H13 0.0451 0.2855 0.0966
H14 -0.0919 0.2028 0.1704
H15 0.0648 0.2027 0.2508
H16 0.2993 0.0351 0.1355
H17 0.2826 0.1187 -0.0188
H18 0.2773 -0.0575 -0.0127
H19 0.0089 0.1253 -0.1637
H20 0.0629 -0.1524 -0.2224
H21 -0.1981 -0.2706 -0.2592
H22 -0.2320 0.0962 -0.1597
H23 -0.2239 0.0092 -0.0046

O=C(Cc1ccc(Cl)cc1)NCc1ccncc1

Angles: O1–C2–C3 121°, O1–C2–N11 123°, C3–C2–N11 116°, C2–C3–C4 116°, C3–C4–C5 121°, C3–C4–C10 121°, C5–C4–C10 118°, C4–C5–C6 121°, C5–C6–C7 119°, C6–C7–Cl8 119°, C6–C7–C9 121°, Cl8–C7–C9 120°, C7–C9–C10 119°, C4–C10–C9 121°, C2–N11–C12 121°, N11–C12–C13 112°, C12–C13–C14 121°, C12–C13–C18 121°, C14–C13–C18 118°, C13–C14–C15 119°, C14–C15–N16 124°, C15–N16–C17 117°, N16–C17–C18 124°, C13–C18–C17 119°

atom x y z
O1 0.2497 -0.1564 -0.0194
C2 0.1404 -0.1200 -0.0591
C3 0.0364 -0.2221 -0.1044
C4 -0.0997 -0.1684 -0.1381
C5 -0.1918 -0.1398 -0.0372
C6 -0.3167 -0.0866 -0.0668
C7 -0.3499 -0.0620 -0.1994
Cl8 -0.5054 0.0036 -0.2374
C9 -0.2604 -0.0896 -0.3018
C10 -0.1357 -0.1423 -0.2703
N11 0.1048 0.0104 -0.0682
C12 0.1926 0.1159 -0.0208
C13 0.1697 0.1481 0.1246
C14 0.0997 0.2617 0.1635
C15 0.0783 0.2851 0.2989
N16 0.1213 0.2040 0.3957
C17 0.1887 0.0951 0.3573
C18 0.2154 0.0629 0.2249
H19 0.0305 -0.2955 -0.0241
H20 0.0800 -0.2732 -0.1902
H21 -0.1656 -0.1592 0.0661
H22 -0.3878 -0.0648 0.0115
H23 -0.2883 -0.0700 -0.4043
H24 -0.0656 -0.1639 -0.3499
H25 0.0095 0.0326 -0.0910
H26 0.2947 0.0817 -0.0362
H27 0.1757 0.2045 -0.0818
H28 0.0623 0.3318 0.0900
H29 0.0241 0.3730 0.3312
H30 0.2233 0.0304 0.4369
H31 0.2701 -0.0269 0.1996

C=C[C@H](CN)OC/C=C/c1ccc(F)cc1

Angles: C1–C2–C3 124°, C2–C3–C4 113°, C2–C3–O6 111°, C4–C3–O6 106°, C3–C4–N5 116°, C3–O6–C7 114°, O6–C7–C8 112°, C7–C8–C9 123°, C8–C9–C10 127°, C9–C10–C11 123°, C9–C10–C16 119°, C11–C10–C16 118°, C10–C11–C12 121°, C11–C12–C13 119°, C12–C13–F14 119°, C12–C13–C15 122°, F14–C13–C15 119°, C13–C15–C16 118°, C10–C16–C15 121°

atom x y z
C1 -0.1296 -0.2702 -0.0272
C2 -0.1553 -0.2281 0.0965
C3 -0.0609 -0.1436 0.1766
C4 -0.0077 -0.2148 0.3008
N5 -0.1073 -0.2543 0.3992
O6 -0.1253 -0.0259 0.2248
C7 -0.1682 0.0628 0.1224
C8 -0.0537 0.1215 0.0461
C9 -0.0401 0.1067 -0.0862
C10 0.0682 0.1599 -0.1697
C11 0.1595 0.2556 -0.1239
C12 0.2619 0.3016 -0.2053
C13 0.2721 0.2515 -0.3340
F14 0.3709 0.2962 -0.4132
C15 0.1837 0.1577 -0.3837
C16 0.0816 0.1130 -0.3007
H17 -0.1987 -0.3333 -0.0811
H18 -0.0377 -0.2426 -0.0773
H19 -0.2488 -0.2548 0.1448
H20 0.0243 -0.1163 0.1132
H21 0.0630 -0.1474 0.3491
H22 0.0476 -0.3033 0.2691
H23 -0.1657 -0.1746 0.4214
H24 -0.1680 -0.3259 0.3617
H25 -0.2236 0.1407 0.1747
H26 -0.2365 0.0123 0.0535
H27 0.0202 0.1752 0.1044
H28 -0.1148 0.0480 -0.1386
H29 0.1502 0.2955 -0.0240
H30 0.3325 0.3757 -0.1710
H31 0.1949 0.1213 -0.4847
H32 0.0114 0.0396 -0.3379

Cc1ccc(-c2ccc(N(C)C)cc2)cc1

Angles: C1–C2–C3 121°, C1–C2–C16 121°, C3–C2–C16 118°, C2–C3–C4 121°, C3–C4–C5 121°, C4–C5–C6 121°, C4–C5–C15 118°, C6–C5–C15 121°, C5–C6–C7 121°, C5–C6–C14 122°, C7–C6–C14 117°, C6–C7–C8 122°, C7–C8–C9 121°, C8–C9–N10 121°, C8–C9–C13 117°, N10–C9–C13 121°, C9–N10–C11 117°, C9–N10–C12 117°, C11–N10–C12 115°, C9–C13–C14 121°, C6–C14–C13 122°, C5–C15–C16 121°, C2–C16–C15 121°

atom x y z
C1 -0.5324 -0.0305 0.2704
C2 -0.3984 -0.0212 0.2031
C3 -0.3393 -0.1336 0.1454
C4 -0.2147 -0.1260 0.0847
C5 -0.1443 -0.0054 0.0795
C6 -0.0119 0.0029 0.0148
C7 0.0802 -0.1016 0.0237
C8 0.2048 -0.0947 -0.0368
C9 0.2439 0.0191 -0.1092
N10 0.3707 0.0293 -0.1656
C11 0.4457 -0.0933 -0.1835
C12 0.3900 0.1293 -0.2685
C13 0.1506 0.1235 -0.1201
C14 0.0264 0.1151 -0.0588
C15 -0.2034 0.1071 0.1374
C16 -0.3284 0.0992 0.1978
H17 -0.5779 0.0678 0.2809
H18 -0.5231 -0.0738 0.3701
H19 -0.6005 -0.0937 0.2134
H20 -0.3923 -0.2281 0.1468
H21 -0.1727 -0.2141 0.0380
H22 0.0551 -0.1900 0.0808
H23 0.2719 -0.1785 -0.0260
H24 0.5418 -0.0688 -0.2281
H25 0.4652 -0.1407 -0.0875
H26 0.3944 -0.1656 -0.2480
H27 0.3227 0.1156 -0.3540
H28 0.3747 0.2292 -0.2283
H29 0.4927 0.1235 -0.3036
H30 0.1739 0.2122 -0.1769
H31 -0.0431 0.1971 -0.0710
H32 -0.1505 0.2014 0.1368
H33 -0.3719 0.1879 0.2420

CC[C@H]1C(=O)OC[C@H]1SC

Angles: C1–C2–C3 112°, C2–C3–C4 114°, C2–C3–C8 119°, C4–C3–C8 103°, C3–C4–O5 128°, C3–C4–O6 109°, O5–C4–O6 122°, C4–O6–C7 110°, O6–C7–C8 106°, C3–C8–C7 101°, C3–C8–S9 116°, C7–C8–S9 114°, C8–S9–C10 102°

atom x y z
C1 -0.0999 0.2491 0.0111
C2 -0.1329 0.1007 0.0144
C3 -0.0247 0.0199 0.0834
C4 -0.0604 -0.1259 0.1051
O5 -0.1687 -0.1745 0.1191
O6 0.0533 -0.2001 0.1078
C7 0.1679 -0.1165 0.0845
C8 0.1144 0.0111 0.0193
S9 0.1185 0.0074 -0.1616
C10 0.0287 -0.1446 -0.1987
H11 -0.1802 0.3059 -0.0352
H12 -0.0852 0.2879 0.1121
H13 -0.0089 0.2676 -0.0460
H14 -0.1466 0.0637 -0.0872
H15 -0.2265 0.0829 0.0675
H16 -0.0102 0.0603 0.1846
H17 0.2369 -0.1715 0.0214
H18 0.2152 -0.0951 0.1806
H19 0.1765 0.0968 0.0447
H20 0.0776 -0.2315 -0.1554
H21 0.0297 -0.1535 -0.3070
H22 -0.0746 -0.1400 -0.1648